Enthalpies of isomers (computed, isolated molecules, 298.15 K)

**C7H11NO (±0.018 eV)**

isomer: ΔH relative to the lowest isomer listed (eV)
O/N=C/[C@@]12CC[C@@H]1CC2: 2.809
CC(C)(C)c1cnoc1: 0.928
C[C@H]1OCC[C@@]1(C)C#N: 0.019
C[C@H]1COCC[C@@H]1C#N: 0.000

**C13H19FN2O5 (±0.04 eV)**

CO[C@]1(C(C)(C)C[N+](=O)[O-])CN(C)c2c(O)coc2[C@H]1F: 3.624
CNc1cc(CCO)ncc1OC[C@](F)(OC)C(=O)OC: 0.000

**C9H16O3 (±0.02 eV)**

COCC(=O)CC(=O)C(C)(C)C: 0.548
COCC(=O)CCC(=O)C(C)C: 0.526
C=CCOC(=O)[C@H](O)C(C)(C)C: 0.279
CC(C)(C)C(=O)CC(=O)CCO: 0.010
CC(C)C(=O)CCC(=O)CCO: 0.000

**C10H16N4O2 (±0.011 eV)**

CC(C)(CC[C@H](O)/C=N\O)c1cnncn1: 0.052
CC(C)(CC[C@H](O)/C=N/O)c1cnncn1: 0.000

**C10H12N2O2 (±0.01 eV)**

NC[C@H](O)/C=C\C(=O)c1ccncc1: 0.047
NC[C@H](O)/C=C/C(=O)c1ccncc1: 0.000

**C14H17N3O2S (±0.04 eV)**

CC(C)CN(C)c1ccc2c(C(=O)O)cnnc2c1S: 0.037
CC(C)(C)c1ncncc1S(=O)(=O)Nc1ccccc1: 0.000